## Computed tautomeric equilibria (isolated molecules, 298.15 K, from a machine-learned potential, ±0.02 eV)

tautomer A	tautomer B	ΔH (A to B) (eV)	ΔG (A to B) (eV)
NC(=S)NCc1ccccc1	NC(S)=NCc1ccccc1	0.488	0.485
NC(=S)NCc1ccccc1	N=C(S)NCc1ccccc1	0.508	0.491
CSCC(=O)O	CSC=C(O)O	1.058	1.046
CC(=O)OCC=CCCl	C=C(O)OCC=CCCl	1.130	1.155